# Enthalpies of isomers, computed (isolated molecules, 298.15 K)

## C12H21N5O3 (±0.3 kcal/mol)

isomer: relative enthalpy (kcal/mol)
CN[C@H]1CCOCC[C@H]1C(=O)Oc1cnn(CN)c1N: 0.0
CN[C@H]1CCOCC[C@@H]1C(=O)Oc1cnn(CN)c1N: 0.7

## C8H15N5O4S2 (±0.3 kcal/mol)

CO[C@H]1NCC[C@]1(O)S[C@@H](c1nnn[nH]1)S(C)(=O)=O: 0.0
CO[C@H]1NCC[C@@]1(O)S[C@H](c1nnn[nH]1)S(C)(=O)=O: 0.6
CO[C@H]1NCC[C@@]1(O)S[C@@H](c1nnn[nH]1)S(C)(=O)=O: 0.7
CO[C@H]1NCC[C@]1(O)S[C@H](c1nnn[nH]1)S(C)(=O)=O: 1.2

## C10H15N3O (±0.2 kcal/mol)

C=C[C@H]1CCC[C@@H](Oc2nnc[nH]2)C1: 0.0
C=C[C@H]1CCC[C@H](Oc2nnc[nH]2)C1: 0.5

## C12H22N2O2 (±0.3 kcal/mol)

CC(C)[C@H]1C[C@H]2C[C@H](O)N[C@H]2[C@@H](/C=N\O)C1: 0.0
CC(C)[C@H]1C[C@H]2C[C@H](O)N[C@@H]2[C@H](/C=N\O)C1: 0.1
CC(C)[C@H]1C[C@@H]2C[C@H](O)N[C@H]2[C@H](/C=N\O)C1: 2.3
CC(C)[C@H]1C[C@@H]2C[C@H](O)N[C@H]2[C@H](/C=N/O)C1: 4.8

## C5H10N2S (±0.18 kcal/mol)

CS/C=C/C=N/CN: 0.0
CS/C=C\C=N\CN: 0.6
CS/C=C/C=N\CN: 2.8
CS/C=C\C=N/CN: 3.7

## C13H25N7O3 (±1 kcal/mol)

CC(=O)N[C@H]1C[C@H](NO)[C@H](O)[C@@](Cc2nnn(C)n2)(N(C)C)C1: 0.0
CCO[C@H](Oc1nnn[nH]1)[C@@]1(CNO)C[C@H]2CCN[C@H](C)[C@H]2N1: 21.2
CN(C)CN(Cc1nn[nH]n1)[C@H]1CC[C@]([N+](=O)[O-])(C(C)(C)C)O1: 43.6

## C7H9F3O2 (±0.2 kcal/mol)

C=CO[C@H](/C=C/C)OC(F)(F)F: 0.0
C=CO[C@H](/C=C\C)OC(F)(F)F: 1.5

## C17H28F3NO2 (±1 kcal/mol)

FC(F)(F)O[C@H]1CCCC[C@H]1OCC[C@]12CCCC[C@H]1NCC2: 0.0
CC(=O)[C@H]1[C@H](OC(F)(F)F)CCC[C@@]2(C(C)C)CCCCN[C@@H]12: 3.2
CC(C)(C)[C@]12CCCCO[C@H]1[C@@H]1[C@@H](CCN[C@H]1OC(F)(F)F)C2: 5.1